## Calculated vibrations (isolated molecules, harmonic)

### CC(=O)N1[C@H](O)N[C@H](/C(N)=C\C2CCCCC2)[C@@H]2CC[C@H]21, C16H27N3O2

Frequencies (harmonic, cm-1): 28, 36, 54, 63, 100, 107, 120, 124, 143, 149, 158, 212, 232, 242, 287, 296, 320, 324, 359, 370, 374, 406, 417, 433, 442, 451, 466, 493, 518, 528, 580, 602, 640, 658, 692, 707, 721, 752, 760, 791, 795, 804, 824, 858, 871, 873, 896, 906, 912, 936, 950, 977, 981, 997, 1040, 1044, 1049, 1060, 1066, 1070, 1075, 1087, 1100, 1120, 1122, 1142, 1161, 1166, 1184, 1201, 1210, 1222, 1231, 1242, 1257, 1260, 1265, 1285, 1292, 1301, 1308, 1321, 1331, 1339, 1344, 1365, 1369, 1378, 1380, 1385, 1387, 1393, 1398, 1404, 1413, 1446, 1454, 1471, 1478, 1485, 1489, 1489, 1491, 1491, 1495, 1508, 1511, 1513, 1624, 1690, 1714, 2934, 2997, 3012, 3017, 3020, 3023, 3025, 3029, 3059, 3068, 3069, 3069, 3073, 3075, 3075, 3079, 3081, 3084, 3125, 3135, 3139, 3151, 3169, 3519, 3544, 3632, 3636
Zero-point energy: 268.3 kcal/mol
Entropy at 298.15 K (vibrations below 60 cm^-1 counted as 60): 604.5 J/(mol K)
Rotational constants (GHz): 0.572, 0.166, 0.160

### CSc1cnno1, C3H4N2OS

Frequencies (harmonic, cm-1): 31, 167, 177, 241, 345, 479, 538, 658, 690, 734, 782, 965, 985, 997, 1010, 1116, 1205, 1344, 1371, 1424, 1473, 1488, 1534, 3067, 3166, 3173, 3303
Zero-point energy: 46.4 kcal/mol
Entropy at 298.15 K (vibrations below 60 cm^-1 counted as 60): 347.8 J/(mol K)
Rotational constants (GHz): 6.187, 1.600, 1.282

### C=CO[C@H](/C=C\B(O)O)c1ccccc1, C11H13BO3

Frequencies (harmonic, cm-1): 26, 38, 53, 66, 89, 125, 156, 178, 223, 256, 282, 342, 365, 406, 409, 452, 518, 524, 572, 599, 615, 627, 654, 680, 709, 712, 763, 771, 796, 838, 865, 874, 936, 969, 988, 994, 1007, 1014, 1017, 1022, 1025, 1045, 1051, 1093, 1102, 1172, 1196, 1214, 1231, 1257, 1303, 1317, 1337, 1349, 1359, 1381, 1425, 1446, 1458, 1488, 1530, 1634, 1652, 1679, 1682, 3101, 3112, 3148, 3176, 3178, 3182, 3191, 3199, 3204, 3207, 3273, 3844, 3897
Zero-point energy: 141.1 kcal/mol
Entropy at 298.15 K (vibrations below 60 cm^-1 counted as 60): 504.5 J/(mol K)
Rotational constants (GHz): 0.799, 0.416, 0.335